# Enthalpies of homolysis (calculated, isolated molecules, 298.15 K, some bonds left out, machine-learned potential, ±2 kJ/mol)

## C=C(C)C1NC1OC

bond: radicals formed | enthalpy of homolysis (kJ/mol)
- C-H: [CH2]C(=C)C1NC1OC + hydrogen atom ([H]) | 369.9
- C-O: C=C(C)C1[CH]N1 + methoxy radical (C[O]) | 395.9
- C-H: C=C(C)[C]1NC1OC + hydrogen atom ([H]) | 396.2
- N-H: C=C(C)C1[N]C1OC + hydrogen atom ([H]) | 405.7
- C-H: [CH2]OC1NC1C(=C)C + hydrogen atom ([H]) | 406.6
- C-C: C=[C]C1NC1OC + methyl radical ([CH3]) | 418.9
- C-H: C=C(C)C1N[C]1OC + hydrogen atom ([H]) | 426.8
- C-C: C=[C]C + COC1[CH]N1 | 440.0
- C-H: [CH]=C(C)C1NC1OC + hydrogen atom ([H]) | 471.7

## C=Cc1cc(OC(C)=O)on1

- C-O: C=Cc1cc([O])on1 + acetyl radical (C[C]=O) | 272.4
- C-C: C=Cc1cc(O[C]=O)on1 + methyl radical ([CH3]) | 404.1
- C-H: [CH2]C(=O)Oc1cc(C=C)no1 + hydrogen atom ([H]) | 410.9
- C-O: C=Cc1c[c]on1 + CC([O])=O | 441.6
- C-H: C=[C]c1cc(OC(C)=O)on1 + hydrogen atom ([H]) | 454.1
- C-H: [CH]=Cc1cc(OC(C)=O)on1 + hydrogen atom ([H]) | 468.0
- C-C: vinyl radical ([CH]=C) + CC(=O)Oc1c[c]no1 | 508.4
- C-H: C=Cc1[c]c(OC(C)=O)on1 + hydrogen atom ([H]) | 509.5

## CC(=O)OCC#CCO

- C-O: CC([O])=O + [CH2]C#CCO | 312.1
- C-O: [CH2]C#CCOC(C)=O + hydroxyl radical ([OH]) | 338.6
- C-H: CC(=O)OCC#C[CH]O + hydrogen atom ([H]) | 346.8
- C-H: CC(=O)O[CH]C#CCO + hydrogen atom ([H]) | 365.0
- C-C: methyl radical ([CH3]) + O=[C]OCC#CCO | 395.8
- C-H: [CH2]C(=O)OCC#CCO + hydrogen atom ([H]) | 412.5
- C-O: acetyl radical (C[C]=O) + [O]CC#CCO | 418.9
- O-H: CC(=O)OCC#CC[O] + hydrogen atom ([H]) | 445.6
- C-C: [C]#CCOC(C)=O + [CH2]O | 503.1
- C-C: [CH2]OC(C)=O + [C]#CCO | 507.9

## C=CCCCCCS

- C-C: allyl radical ([CH2]C=C) + [CH2]CCCS | 311.7
- C-S: [CH2]CCCCC=C + sulfanyl radical ([SH]) | 312.8
- C-C: [CH2]CCCC=C + [CH2]S | 348.1
- C-H: C=C[CH]CCCCS + hydrogen atom ([H]) | 357.5
- S-H: C=CCCCCC[S] + hydrogen atom ([H]) | 363.2
- C-C: [CH2]CCC=C + [CH2]CS | 369.3
- C-C: [CH2]CC=C + [CH2]CCS | 372.8
- C-H: C=CCCCC[CH]S + hydrogen atom ([H]) | 393.3
- C-H: C=CCCC[CH]CS + hydrogen atom ([H]) | 406.2
- C-H: C=CCC[CH]CCS + hydrogen atom ([H]) | 413.6
- C-H: C=CC[CH]CCCS + hydrogen atom ([H]) | 415.6
- C-C: vinyl radical ([CH]=C) + [CH2]CCCCS | 419.5
- C-H: C=[C]CCCCCS + hydrogen atom ([H]) | 450.4
- C-H: [CH]=CCCCCCS + hydrogen atom ([H]) | 465.0